Computed reaction enthalpies from bond strengths (isolated molecules, 298.15 K, bond dissociation enthalpies in kJ/mol, machine-learned potential, ±2 kJ/mol)

CN(CC1CO1)C(=O)CC(C)(C)C + S → CN(CS)C(=O)CC(C)(C)C + C1CO1; broken C-C in CN(CC1CO1)C(=O)CC(C)(C)C 369.9, S-H in S 380.5; formed C-S in CN(CS)C(=O)CC(C)(C)C 285.0, C-H in C1CO1 434.8; ΔH 750.4 - 719.8 = 30.6 kJ/mol